# Calculated proton affinities (isolated molecules, 298.15 K, machine-learned potential, ±0.02 eV)

## CC(C)(C)c1ccc(C#N)nc1

ion formed	atom	proton affinity (eV)
CC(C)(C)c1ccc(C#N)[nH+]c1	N	9.321
CC(C)(C)c1ccc(C#[NH+])nc1	N	8.487

## CC1COC(Br)C1

ion formed	atom	proton affinity (eV)
CC1C[OH+]C(Br)C1	O	8.202

## O=C(O)c1cc(Cl)cc(C=Cc2cnncn2)c1O

ion formed	atom	proton affinity (eV)
O=C(O)c1cc(Cl)cc(C=Cc2cn[nH+]cn2)c1O	N	9.745
O=C(O)c1cc(Cl)cc(C=Cc2c[nH+]ncn2)c1O	N	9.478
O=C(O)c1cc(Cl)cc(C=Cc2cnnc[nH+]2)c1O	N	9.175
OC(=[OH+])c1cc(Cl)cc(C=Cc2cnncn2)c1O	O	8.490
O=C([OH2+])c1cc(Cl)cc(C=Cc2cnncn2)c1O	O	7.522